Tautomers, computed (isolated molecules, 298.15 K, ±0.4 to 0.9 kcal/mol):

tautomer A: tautomer B; ΔH (A to B) (kcal/mol); ΔG (A to B) (kcal/mol)
- CCOC(O)C(F)CC(C)(F)ON=c1[nH]c2cncnc2s1: CCOC(O)C(F)CC(C)(F)ONc1nc2cncnc2s1; -3.9; -1.9
- CC(C)c1ccc2[nH]c(CO)nc2c1: CC(C)c1ccc2nc(CO)[nH]c2c1; -0.1; 0.0
- NCC(O)=C1CCC1: NCC(=O)C1CCC1; -11.0; -11.6
- N=CC(O)C1CCC1: NCC(=O)C1CCC1; -7.3; -8.5
- NC=C(O)C1CCC1: NCC(=O)C1CCC1; -6.0; -7.1
- C#CC1=CC2=CC=CC([N+](=O)[O-])C2=N1: C#Cc1cc2cccc([N+](=O)[O-])c2[nH]1; -43.3; -42.3
- COC(O)=CC=Cc1cccc(OC)c1: COC(=O)CC=Cc1cccc(OC)c1; -22.3; -22.1
- C=C(O)Oc1cc(N)cc(OC(C)=O)c1: CC(=O)Oc1cc(N)cc(OC(C)=O)c1; -24.4; -24.8
- C=C(O)Oc1cc(N)cc(OC(=C)O)c1: CC(=O)Oc1cc(N)cc(OC(C)=O)c1; -48.5; -49.4
- C=C(O)NC(C)CC1CC1: CC(=O)NC(C)CC1CC1; -24.9; -25.7
- CC(O)=NC(C)CC1CC1: CC(=O)NC(C)CC1CC1; -12.2; -12.7
- C=C(O)n1ccnc1: CC(=O)n1ccnc1; -19.8; -19.9
- C#CNC(C)=C(O)O: C#CNC(C)C(=O)O; -22.5; -22.2
- O=CC=C(O)CC1CC1: O=CCC(=O)CC1CC1; 4.4; 3.0
- OC=CC(O)=CC1CC1: O=CCC(=O)CC1CC1; -9.3; -10.6
- O=CCC(O)=CC1CC1: O=CCC(=O)CC1CC1; -8.0; -8.2
- O=C(C=CO)CC1CC1: O=CCC(=O)CC1CC1; 4.3; 3.2
- C=C(O)c1coc(F)n1: CC(=O)c1coc(F)n1; -10.5; -11.2
- NCc1ccc2c(c1)OC(=O)C2: NCc1ccc2cc(O)oc2c1; 14.0; 13.9